Conformers, calculated (gas phase, atoms numbered as in the SMILES, hydrogens last, ±0.1 kcal/mol)

**C=CC/C=C\C=C/CC(C)=O**

| conformer | shape | relative energy (kcal/mol) |
| --- | --- | --- |
| 1 | C1-C2-C3-C4 -11°; C2-C3-C4-C5 102°; C4-C5-C6-C7 -178°; C6-C7-C8-C9 105°; C7-C8-C9-C10 -80° | 0.00 |
| 2 | C1-C2-C3-C4 -11°; C2-C3-C4-C5 108°; C4-C5-C6-C7 -178°; C6-C7-C8-C9 105°; C7-C8-C9-C10 -82° | 0.03 |
| 3 | C1-C2-C3-C4 116°; C2-C3-C4-C5 108°; C4-C5-C6-C7 179°; C6-C7-C8-C9 -104°; C7-C8-C9-C10 81° | 0.04 |
| 4 | C1-C2-C3-C4 115°; C2-C3-C4-C5 116°; C4-C5-C6-C7 -179°; C6-C7-C8-C9 104°; C7-C8-C9-C10 -82° | 0.04 |
| 5 | C1-C2-C3-C4 -117°; C2-C3-C4-C5 -115°; C4-C5-C6-C7 -177°; C6-C7-C8-C9 -78°; C7-C8-C9-C10 -64° | 0.41 |

**C=CC/C=C\C=C/CCl**

| conformer | shape | relative energy (kcal/mol) |
| --- | --- | --- |
| 1 | C1-C2-C3-C4 13°; C2-C3-C4-C5 -107°; C4-C5-C6-C7 -175°; C6-C7-C8-Cl9 -115° | 0.00 |
| 2 | C1-C2-C3-C4 117°; C2-C3-C4-C5 113°; C4-C5-C6-C7 178°; C6-C7-C8-Cl9 114° | 0.03 |
| 3 | C1-C2-C3-C4 -12°; C2-C3-C4-C5 105°; C4-C5-C6-C7 179°; C6-C7-C8-Cl9 -114° | 0.06 |
| 4 | C1-C2-C3-C4 -115°; C2-C3-C4-C5 -112°; C4-C5-C6-C7 -179°; C6-C7-C8-Cl9 118° | 0.08 |
| 5 | C1-C2-C3-C4 -4°; C2-C3-C4-C5 120°; C4-C5-C6-C7 -57°; C6-C7-C8-Cl9 121° | 0.86 |

**C=CC/C=C/C=C\CF**

| conformer | shape | relative energy (kcal/mol) |
| --- | --- | --- |
| 1 | C1-C2-C3-C4 117°; C2-C3-C4-C5 118°; C4-C5-C6-C7 -178°; C6-C7-C8-F9 -126° | 0.00 |
| 2 | C1-C2-C3-C4 118°; C2-C3-C4-C5 118°; C4-C5-C6-C7 178°; C6-C7-C8-F9 128° | 0.01 |
| 3 | C1-C2-C3-C4 116°; C2-C3-C4-C5 -12°; C4-C5-C6-C7 179°; C6-C7-C8-F9 126° | 0.02 |
| 4 | C1-C2-C3-C4 11°; C2-C3-C4-C5 -117°; C4-C5-C6-C7 -178°; C6-C7-C8-F9 -128° | 0.13 |
| 5 | C1-C2-C3-C4 122°; C2-C3-C4-C5 -120°; C4-C5-C6-C7 178°; C6-C7-C8-F9 127° | 0.51 |

**C=CC/C=C\C=C\CF**

| conformer | shape | relative energy (kcal/mol) |
| --- | --- | --- |
| 1 | C1-C2-C3-C4 -11°; C2-C3-C4-C5 109°; C4-C5-C6-C7 180°; C6-C7-C8-F9 121° | 0.00 |
| 2 | C1-C2-C3-C4 117°; C2-C3-C4-C5 110°; C4-C5-C6-C7 -180°; C6-C7-C8-F9 120° | 0.03 |
| 3 | C1-C2-C3-C4 115°; C2-C3-C4-C5 113°; C4-C5-C6-C7 179°; C6-C7-C8-F9 -1° | 0.09 |
| 4 | C1-C2-C3-C4 123°; C2-C3-C4-C5 -117°; C4-C5-C6-C7 180°; C6-C7-C8-F9 0° | 0.50 |
| 5 | C1-C2-C3-C4 120°; C2-C3-C4-C5 -111°; C4-C5-C6-C7 -180°; C6-C7-C8-F9 0° | 0.52 |